Bond dissociation enthalpies of O=C(NCS)OCCc1ccccc1 (calculated, gas phase, 298.15 K, ±0.03 eV)

{"bond": "C-N", "radicals_formed": "O=[C]OCCc1ccccc1 + [NH]CS", "bond_dissociation_enthalpy_ev": 4.440}
{"bond": "C-N", "radicals_formed": "[NH]C(=O)OCCc1ccccc1 + [CH2]S", "bond_dissociation_enthalpy_ev": 3.961}
{"bond": "C-S", "radicals_formed": "[CH2]NC(=O)OCCc1ccccc1 + [SH]", "bond_dissociation_enthalpy_ev": 3.035}
{"bond": "C-O", "radicals_formed": "O=[C]NCS + [O]CCc1ccccc1", "bond_dissociation_enthalpy_ev": 4.404}
{"bond": "C-O", "radicals_formed": "[O]C(=O)NCS + [CH2]Cc1ccccc1", "bond_dissociation_enthalpy_ev": 4.008}
{"bond": "C-C", "radicals_formed": "[CH2]OC(=O)NCS + [CH2]c1ccccc1", "bond_dissociation_enthalpy_ev": 3.415}
{"bond": "C-C", "radicals_formed": "[CH2]COC(=O)NCS + [c]1ccccc1", "bond_dissociation_enthalpy_ev": 4.541}
{"bond": "N-H", "radicals_formed": "O=C([N]CS)OCCc1ccccc1 + [H]", "bond_dissociation_enthalpy_ev": 4.682}
{"bond": "C-H", "radicals_formed": "O=C(N[CH]S)OCCc1ccccc1 + [H]", "bond_dissociation_enthalpy_ev": 4.034}
{"bond": "S-H", "radicals_formed": "O=C(NC[S])OCCc1ccccc1 + [H]", "bond_dissociation_enthalpy_ev": 3.855}
{"bond": "C-H", "radicals_formed": "O=C(NCS)O[CH]Cc1ccccc1 + [H]", "bond_dissociation_enthalpy_ev": 4.315}
{"bond": "C-H", "radicals_formed": "O=C(NCS)OC[CH]c1ccccc1 + [H]", "bond_dissociation_enthalpy_ev": 3.947}
{"bond": "C-H", "radicals_formed": "O=C(NCS)OCCc1[c]cccc1 + [H]", "bond_dissociation_enthalpy_ev": 4.888}
{"bond": "C-H", "radicals_formed": "O=C(NCS)OCCc1c[c]ccc1 + [H]", "bond_dissociation_enthalpy_ev": 4.890}
{"bond": "C-H", "radicals_formed": "O=C(NCS)OCCc1cc[c]cc1 + [H]", "bond_dissociation_enthalpy_ev": 4.895}